## Geometry (computed, gas phase, Å, at the energy minimum)

### N#CCBc1ccc(F)cc1, C8H7BFN

18
N#CCBc1ccc(F)cc1 C8H7BFN
H 1.9909 -0.4487 -1.5435
N -2.7022 -1.2345 2.1903
H -1.3272 0.4911 1.0160
H 0.8673 -2.3917 -0.7218
C 0.3008 -0.1774 -0.2423
H -0.4157 -3.2109 1.3482
C -1.9335 -1.8016 1.5379
F 1.0243 3.8417 -0.7565
B 0.1123 -1.6927 -0.1147
C -0.5043 0.7930 0.3857
H 2.4275 1.9843 -1.8496
C 1.3598 0.2786 -1.0509
H -0.8788 2.8985 0.6923
C 1.6165 1.6284 -1.2324
C -0.9606 -2.5054 0.7144
H -1.5014 -3.1361 0.0020
C 0.7908 2.5356 -0.5907
C -0.2666 2.1478 0.2157

Rotational constants (GHz): 2.586, 0.592, 0.483

### FC(F)[C@H]1[C@H]2CCCO[C@H]2C[C@H]1OCC[C@@H]1C[C@@H]2CCCC[C@@H]2N1, C19H31F2NO2

55
FC(F)[C@H]1[C@H]2CCCO[C@H]2C[C@H]1OCC[C@@H]1C[C@@H]2CCCC[C@@H]2N1 C19H31F2NO2
H 1.9467 -1.3994 0.6835
H 1.9720 -0.3487 -2.1870
C -2.5457 0.1680 -2.3625
H -0.4865 3.0000 1.9102
C 2.7105 1.7141 2.5142
C 1.1822 1.4610 4.5246
H -3.1001 0.8277 -1.6944
C -1.8665 -0.4272 0.4399
H 0.6779 0.4562 1.3235
C -3.1266 0.2473 -3.7701
C -0.7822 -2.8924 -2.1710
H 3.1118 0.5055 4.2458
C -1.8927 -1.5626 -0.5427
F -1.2095 -0.8358 1.5752
H -3.1849 -1.5199 -5.0545
H 1.5921 2.3650 4.9866
H 1.8305 -0.1167 3.2307
H -0.4748 0.9186 3.2680
C 2.4329 0.6633 0.3154
H 3.4001 -1.1422 -0.2635
H -2.3774 -2.4012 -0.0360
H -1.5058 0.4899 -2.3707
H 0.0165 -2.5504 -0.1549
C -2.4502 -0.7974 -4.6798
F -3.1354 -0.1124 0.8262
C -2.6290 -1.2744 -1.8668
H -2.6568 -2.9552 -3.2857
H -1.0837 -3.8837 -1.8281
O -1.4202 -1.4959 -4.0025
H 4.3275 1.4754 1.0575
O 0.2280 -0.8445 -1.3034
N 1.1447 1.1871 0.7952
C 3.4744 0.9196 1.4465
H 0.6750 3.7319 3.0055
H -1.9704 -0.3292 -5.5353
H 1.8818 3.0888 1.0849
C 1.6249 -1.0437 -1.4209
C 0.3641 2.7834 2.5587
C 1.5179 2.2684 1.7130
H 0.8949 0.7906 5.3360
H -4.2025 0.0670 -3.7303
C 2.2450 0.8055 3.6530
C -0.0330 1.8290 3.6811
H 2.7160 1.2664 -0.5533
H -2.9851 1.2488 -4.1747
H 0.0763 -3.0064 -2.8303
H 3.8557 -0.0186 1.8552
C 2.3736 -0.7918 -0.1221
C -1.9421 -2.2164 -2.9028
C -0.4950 -2.0118 -0.9582
H -1.3703 0.4720 0.0855
H 1.8293 -2.0576 -1.7788
H 3.3105 2.5273 2.9296
H -3.6836 -1.5365 -1.7636
H -0.8026 2.2943 4.2986

Rotational constants (GHz): 0.443, 0.142, 0.127

### FC(F)[C@H]1[C@@H]2CCCO[C@H]2C[C@H]1OCC[C@H]1C[C@@H]2CCCC[C@H]2N1, C19H31F2NO2

55
FC(F)[C@H]1[C@@H]2CCCO[C@H]2C[C@H]1OCC[C@H]1C[C@@H]2CCCC[C@H]2N1 C19H31F2NO2
C 2.3874 -0.1630 0.7280
H -2.0799 -2.5686 1.4390
H 3.0491 -2.8840 0.1424
F -3.4842 -3.3856 0.2902
H 1.5128 0.3441 -1.1291
H 3.4999 1.5194 -2.0965
C 1.2348 -3.1958 -0.9053
H -1.3943 3.8331 0.7090
H -1.9984 0.2421 -2.6604
C 3.4034 1.3152 -1.0283
H 0.3890 -1.7274 -2.2563
H 4.4102 1.1171 -0.6457
H -1.3532 -0.0649 1.0151
H 0.7150 -1.2898 0.6123
H -4.1149 1.1823 1.3245
C -3.0200 -2.2974 0.9662
H -3.2047 0.4223 2.6229
H -2.4098 -2.0011 -1.9146
C 2.2644 -2.2562 -0.2852
C -2.0488 2.9766 0.5631
C -3.1043 0.9624 1.6827
C -2.1901 0.9997 -0.6209
H -0.5271 0.1687 -1.6936
O -0.8271 -2.0224 -0.6054
C -2.9241 -1.1229 0.0341
N 1.6965 -1.4456 0.8158
H 0.7296 1.1507 1.0375
O -1.3980 2.1423 -0.3930
C 2.9271 -1.2633 -1.2927
H -0.4841 -3.2652 -2.2041
C -1.6093 0.0497 -1.6625
H 3.4346 3.3999 -0.4353
H 1.7460 -3.8175 -1.6436
H -3.9305 -0.9390 -0.3549
C -1.9642 -1.3651 -1.1455
H 2.0957 3.1264 1.6419
H -3.1931 1.3285 -0.9365
H 4.0132 -1.3697 -1.2633
H 3.3991 -0.3021 1.1357
H -2.9945 3.3324 0.1342
H 1.6490 0.8078 2.5088
F -3.9301 -2.0297 1.9471
C 2.5222 0.1089 -0.7678
H -2.8579 2.9447 2.5428
C -2.3579 0.1570 0.6370
C 0.0559 -2.5338 -1.5930
C -2.3188 2.2630 1.8832
H -1.3633 2.0340 2.3605
H 0.8462 -3.8664 -0.1361
C 1.7377 1.0025 1.4386
H 2.6115 -1.4380 -2.3222
H 1.8340 2.7587 -0.7711
C 2.5752 2.2597 1.1837
H 3.5459 2.1418 1.6749
C 2.7971 2.5234 -0.3080

Rotational constants (GHz): 0.308, 0.197, 0.144

### C=C/C=C(/C(=O)OC(F)(F)F)C1CC1, C9H9F3O2

23
C=C/C=C(/C(=O)OC(F)(F)F)C1CC1 C9H9F3O2
H -1.6137 0.4286 -1.7481
F -0.2372 0.2044 4.4571
H 0.5096 -1.4685 1.1526
H 1.6565 -3.8884 -1.4196
C -0.2985 0.0386 -0.0581
C -0.6130 0.6277 -1.3866
O -0.3486 0.2894 2.3072
H -0.7154 2.6583 -2.2704
O -1.4760 1.7967 1.0386
C -0.7853 0.8242 1.0956
C -0.7650 0.8933 3.4570
C 0.4601 0.7713 -2.4337
C 1.3584 -3.2088 -0.6354
H 1.4543 0.4419 -2.1715
F -2.0816 0.8735 3.5866
C 0.3210 -1.1447 0.1373
C 0.7379 -2.0537 -0.9114
H 0.1819 0.6098 -3.4640
H 1.5786 -3.4941 0.3847
H 0.5720 2.4561 -1.0001
C -0.0690 1.9851 -1.7303
F -0.3473 2.1454 3.5479
H 0.5204 -1.7864 -1.9357

Rotational constants (GHz): 1.039, 0.414, 0.320

### C=C/C=C(\C(=O)OC(F)(F)F)C1CC1, C9H9F3O2

23
C=C/C=C(\C(=O)OC(F)(F)F)C1CC1 C9H9F3O2
O 1.0133 1.3693 1.5083
C 0.5011 -2.2207 -0.9880
C -3.1947 1.4080 1.6442
H 1.2525 -2.6463 -1.6343
F 3.6313 0.4811 1.3129
H -1.1437 1.7890 1.9306
C 3.2860 1.0023 0.1466
C 0.9601 0.7496 0.4879
C -0.8754 -1.9762 -1.5419
C -0.2169 0.1175 -0.1509
H -3.5265 2.0535 2.4434
H -2.2725 -0.0949 -0.2576
C -1.8925 1.2639 1.3596
F 4.1903 0.6491 -0.7527
H -3.9533 0.8793 1.0816
C 0.0395 -0.8177 -1.2793
C -1.4671 0.3927 0.2811
H 0.5672 -2.5101 0.0505
H 0.4938 -0.3639 -2.1495
O 2.0874 0.5228 -0.2981
H -1.0654 -2.2382 -2.5710
H -1.7087 -2.1312 -0.8736
F 3.2941 2.3213 0.2503

Rotational constants (GHz): 0.977, 0.449, 0.333

### COCOC(=O)OCc1ccccc1, C10H12O4

26
COCOC(=O)OCc1ccccc1 C10H12O4
C 2.3881 -1.7208 -1.6592
C 2.5084 -1.5140 -0.2901
O -0.3369 2.0965 0.0036
C 1.5709 0.6967 -0.5338
C 1.4552 0.4842 -1.9077
H 1.7637 -0.8780 -3.5340
C -0.9747 1.3783 0.9253
O -3.5094 -0.5135 0.8178
H -4.0410 1.2278 1.6139
H 1.4438 2.8413 -0.5240
C -2.4609 -1.4651 0.7022
H -2.9094 -2.3701 0.3062
H 2.7032 -2.6584 -2.0950
H -2.6302 0.4334 2.4143
O -2.2818 1.4525 0.6612
O -0.4586 0.7796 1.8328
H 1.4304 2.0951 1.0915
H 2.1633 -0.1531 1.3393
H -2.0103 -1.6664 1.6754
H 1.0417 1.2640 -2.5341
C 1.1023 1.9916 0.0603
H -1.6862 -1.1191 0.0163
C -3.1425 0.6386 1.4744
H 2.9169 -2.2905 0.3410
C 1.8584 -0.7201 -2.4691
C 2.0956 -0.3102 0.2717

Rotational constants (GHz): 1.145, 0.428, 0.373